Calculated positions (Å), displacements from the relaxed shape (Å), forces (eV/Å, ±0.009) and work on the way back, half of force times distance (eV), distorted molecules. Atoms in the order of the SMILES, hydrogens last

Nc1ccc([C@H]2CC(=O)N2)cc1

atom  x (Å)  y (Å)  z (Å)  dx (Å)  dy (Å)  dz (Å)  Fx (eV/Å)  Fy (eV/Å)  Fz (eV/Å)  work (eV)
N1    2.28   -1.07  -2.99  0.00    0.00    0.00    -0.72      0.22       -0.11      0.00
C2    1.55   -0.74  -1.85  0.00    0.00    0.00    6.41       -2.44      2.05       0.00
C3    2.07   -0.97  -0.58  0.00    0.00    0.00    1.33       -0.54      0.48       0.00
C4    1.31   -0.70  0.55   0.00    0.00    0.00    0.03       0.00       0.23       0.00
C5    0.01   -0.20  0.45   0.00    0.00    0.00    -0.55      0.20       1.46       0.00
C6    -0.78  0.14   1.67   0.00    0.00    0.00    0.11       -0.04      0.20       0.00
C7    -1.18  1.63   1.88   0.00    0.00    0.00    0.03       -0.01      -0.01      0.00
C8    -2.63  1.14   1.79   0.00    0.00    0.00    -0.06      0.05       0.02       0.00
O9    -3.72  1.64   1.84   0.00    0.00    0.00    0.04       -0.02      0.00       0.00
N10   -2.21  -0.15  1.61   0.00    0.00    0.00    0.01       -0.05      -0.08      0.00
C11   -0.51  0.02   -0.83  0.00    0.00    0.00    -3.22      1.11       6.94       0.00
C12   0.37   -0.29  -1.67  0.12    -0.05   0.29    -4.97      2.10       -14.01     2.38
H13   3.28   -1.07  -2.86  0.00    0.00    0.00    -0.06      0.05       0.14       0.00
H14   2.02   -0.56  -3.82  0.00    0.00    0.00    -0.12      0.04       -0.05      0.00
H15   3.07   -1.37  -0.47  0.00    0.00    0.00    0.09       -0.04      0.19       0.00
H16   1.73   -0.89  1.53   0.00    0.00    0.00    -0.01      0.00       -0.02      0.00
H17   -0.30  -0.30  2.55   0.00    0.00    0.00    -0.02      0.00       0.04       0.00
H18   -0.88  2.29   1.07   0.00    0.00    0.00    0.00       0.02       -0.01      0.00
H19   -0.92  2.06   2.84   0.00    0.00    0.00    0.00       0.00       -0.01      0.00
H20   -2.72  -1.01  1.47   0.00    0.00    0.00    0.00       0.01       0.01       0.00
H21   -1.51  0.41   -0.94  0.00    0.00    0.00    0.25       -0.09      -0.48      0.00
H22   -0.18  -0.07  -2.94  0.00    0.00    0.00    1.44       -0.55      3.03       0.00

Sum of the work: 2.38 eV. Energy above the relaxed shape: 2.84 eV

Clc1ccc(/C=C/Br)cc1

atom  x (Å)  y (Å)  z (Å)  dx (Å)  dy (Å)  dz (Å)  Fx (eV/Å)  Fy (eV/Å)  Fz (eV/Å)  work (eV)
Cl1   1.19   -2.56  -2.96  0.01    0.03    -0.02   -0.25      0.35       0.59       0.00
C2    0.66   -1.53  -1.61  -0.03   0.02    0.04    0.79       0.47       -2.73      0.06
C3    0.62   -2.04  -0.36  0.03    0.02    0.00    -0.56      -0.99      0.91       0.02
C4    0.17   -1.23  0.64   -0.02   -0.02   -0.02   -0.33      1.04       1.09       0.02
C5    -0.15  0.13   0.37   -0.04   0.00    -0.06   -0.04      -1.61      3.75       0.11
C6    -0.54  0.95   1.53   -0.01   -0.01   -0.03   -0.34      1.52       0.22       0.01
C7    -0.82  2.29   1.46   0.01    0.03    -0.03   0.21       -2.86      1.84       0.07
Br8   -1.35  3.26   2.99   0.02    0.02    -0.02   0.08       -0.05      -0.14      0.00
C9    -0.01  0.61   -0.87  -0.01   0.00    0.01    -0.05      2.10       -2.51      0.01
C10   0.40   -0.19  -1.89  0.00    0.03    0.02    0.48       -1.00      -1.71      0.03
H11   0.80   -3.09  -0.20  -0.01   0.01    -0.03   0.25       -0.21      0.09       0.00
H12   0.08   -1.61  1.68   -0.02   0.00    0.01    0.04       0.28       -0.78      0.00
H13   -0.58  0.44   2.50   0.02    -0.02   -0.02   -0.07      0.32       -0.49      0.00
H14   -0.80  2.84   0.59   0.00    -0.02   -0.01   0.02       1.13       -1.58      0.00
H15   -0.21  1.64   -1.13  0.01    -0.01   -0.03   -0.04      -0.17      0.35       0.00
H16   0.52   0.17   -2.94  0.03    0.01    -0.02   -0.18      -0.31      1.10       0.02

Sum of the work: 0.36 eV. Energy above the relaxed shape: 0.36 eV

CC(=O)/C=C/C=C\C=C\CCl

atom  x (Å)  y (Å)  z (Å)  dx (Å)  dy (Å)  dz (Å)  Fx (eV/Å)  Fy (eV/Å)  Fz (eV/Å)  work (eV)
C1    -3.71  0.14   2.87   -0.02   -0.01   0.03    -0.43      1.21       -1.69      0.03
C2    -2.48  0.50   2.03   0.00    -0.02   0.00    -0.45      0.37       0.29       0.00
O3    -2.10  1.67   1.96   -0.02   0.01    0.02    -0.02      -0.90      -0.12      0.01
C4    -1.81  -0.64  1.33   -0.02   -0.04   -0.01   0.08       2.84       0.47       0.06
C5    -0.76  -0.40  0.57   -0.04   -0.01   0.02    1.57       0.02       -1.12      0.04
C6    -0.02  -1.47  -0.13  0.00    -0.03   0.01    0.80       2.63       -0.26      0.04
C7    1.07   -1.31  -0.93  0.01    -0.05   0.01    -1.60      3.88       1.20       0.10
C8    1.66   0.02   -1.29  -0.03   0.02    -0.03   -1.78      -2.45      1.83       0.03
C9    2.76   0.06   -1.98  -0.01   -0.02   0.08    2.63       0.51       -3.26      0.15
C10   3.41   1.38   -2.38  -0.02   0.02    0.01    2.37       -2.24      -0.36      0.05
Cl11  3.32   1.70   -4.18  -0.01   0.02    -0.02   -0.12      -0.19      0.62       0.01
H12   -4.44  -0.37  2.18   -0.01   -0.05   -0.02   0.47       0.49       0.68       0.02
H13   -4.12  1.08   3.29   -0.01   0.04    -0.01   0.13       -0.82      -0.23      0.02
H14   -3.43  -0.56  3.61   -0.01   0.01    0.00    0.22       -0.78      0.98       0.00
H15   -2.18  -1.57  1.50   0.00    0.04    0.02    -0.99      -2.51      0.35       0.05
H16   -0.43  0.63   0.49   -0.04   -0.01   0.04    -0.09      -0.32      -0.04      0.00
H17   -0.39  -2.41  0.03   0.00    0.04    0.03    -0.77      -2.42      0.34       0.04
H18   1.52   -2.09  -1.37  0.02    0.05    0.03    1.26       -2.65      -1.23      0.07
H19   1.26   0.89   -0.86  -0.02   -0.02   -0.02   -0.51      0.98       0.37       0.01
H20   3.15   -0.84  -2.52  -0.03   -0.02   -0.02   -0.28      0.82       0.83       0.01
H21   2.98   2.18   -1.89  0.01    -0.02   0.00    -0.74      1.42       0.69       0.02
H22   4.54   1.34   -2.16  0.04    0.00    0.00    -1.76      0.12       -0.32      0.04

Sum of the work: 0.78 eV. Energy above the relaxed shape: 0.72 eV

O=C(/C=C\C1CC1)OCc1cccs1

atom  x (Å)  y (Å)  z (Å)  dx (Å)  dy (Å)  dz (Å)  Fx (eV/Å)  Fy (eV/Å)  Fz (eV/Å)  work (eV)
O1    1.00   -0.63  -0.15  -0.01   -0.04   -0.04   0.06       2.98       0.05       0.06
C2    0.94   0.62   -0.22  0.01    0.01    -0.02   0.41       -2.60      1.58       0.03
C3    0.36   1.39   -1.31  0.00    0.01    0.01    0.15       0.28       -0.55      0.00
C4    -0.17  0.83   -2.42  0.04    -0.02   -0.02   -0.70      2.21       -0.10      0.04
C5    -0.39  -0.55  -2.70  0.01    0.01    0.03    -0.65      -1.44      -1.90      0.04
C6    -0.36  -0.94  -4.20  0.01    0.01    0.00    -0.55      -0.67      1.54       0.01
C7    -1.66  -0.96  -3.50  0.01    -0.03   -0.03   0.53       1.69       0.46       0.03
O8    1.39   1.45   0.80   0.02    0.00    0.04    -1.04      -0.11      -2.06      0.05
C9    1.86   0.82   1.97   -0.04   0.01    0.03    4.21       -0.27      -2.25      0.12
C10   0.85   0.44   2.85   0.03    0.04    -0.03   -3.54      -3.30      2.86       0.16
C11   0.24   -0.85  3.01   0.02    -0.02   0.03    1.68       1.96       -1.70      0.03
C12   -0.78  -0.84  3.97   0.03    0.02    0.01    -0.70      -4.26      -0.73      0.06
C13   -0.95  0.31   4.57   0.01    -0.04   -0.02   -0.33      3.67       1.83       0.09
S14   0.15   1.51   3.97   0.02    -0.01   -0.02   -0.50      -0.05      0.34       0.01
H15   0.43   2.46   -1.20  0.01    0.00    0.01    -0.08      -0.10      -0.10      0.00
H16   -0.59  1.55   -3.18  0.00    0.00    -0.04   0.61       -0.96      0.94       0.02
H17   -0.03  -1.30  -2.04  -0.01   -0.02   -0.01   0.23       -0.14      0.43       0.00
H18   0.07   -1.89  -4.43  0.00    0.01    0.01    0.38       -0.57      -0.10      0.00
H19   -0.17  -0.19  -4.89  0.01    -0.03   0.02    0.28       1.19       -1.00      0.03
H20   -2.10  -1.86  -3.20  0.03    0.01    0.01    -0.33      -0.84      0.15       0.01
H21   -2.35  -0.13  -3.68  0.02    0.00    0.01    0.13       -0.27      -0.10      0.00
H22   2.50   -0.05  1.65   0.02    0.01    0.01    -0.80      0.61       0.46       0.00
H23   2.56   1.55   2.38   0.01    -0.01   0.00    -0.23      -0.03      0.19       0.00
H24   0.50   -1.67  2.35   0.00    -0.01   0.00    -0.08      0.14       0.33       0.00
H25   -1.38  -1.75  4.20   0.02    -0.02   0.00    0.58       0.95       -0.18      0.00
H26   -1.64  0.57   5.37   0.02    -0.03   0.00    0.27       -0.08      -0.38      0.00

Sum of the work: 0.78 eV. Energy above the relaxed shape: 0.78 eV